# Bond lengths and angles, calculated (gas phase, atoms numbered as in the SMILES, hydrogens last)

## C[S@@](=O)/C=C/C=C/c1ccc([N+](=O)[O-])cc1

bond,length (Å)
C1-S2,1.800
S2=O3,1.480
S2-C4,1.772
C4=C5,1.339
C5-C6,1.446
C6=C7,1.346
C7-C8,1.461
C8:C9,1.402
C9:C10,1.384
C10:C11,1.389
C11-N12,1.466
N12=O13,1.223
N12-O14,1.222
C11:C15,1.385
C15:C16,1.387
C16:C8,1.400

angle,value (degrees)
C1-S2-O3,106.9
C1-S2-C4,96.1
O3-S2-C4,107.2
S2-C4-C5,119.2
C4-C5-C6,123.8
C5-C6-C7,122.1
C6-C7-C8,126.5
C7-C8-C9,123.0
C7-C8-C16,118.5
C9-C8-C16,118.5
C8-C9-C10,121.0
C9-C10-C11,118.7
C10-C11-N12,118.9
C10-C11-C15,122.1

## CC(C)(C)CC(=O)OCC(=O)O

bond,length (Å)
C1-C2,1.527
C2-C3,1.527
C2-C4,1.527
C2-C5,1.545
C5-C6,1.499
C6=O7,1.203
C6-O8,1.359
O8-C9,1.412
C9-C10,1.511
C10=O11,1.198
C10-O12,1.344

angle,value (degrees)
C1-C2-C3,109.3
C1-C2-C4,109.7
C1-C2-C5,110.9
C3-C2-C4,109.5
C3-C2-C5,106.9
C4-C2-C5,110.5
C2-C5-C6,113.9
C5-C6-O7,125.9
C5-C6-O8,111.9
O7-C6-O8,122.2
C6-O8-C9,113.9
O8-C9-C10,111.3
C9-C10-O11,125.8
C9-C10-O12,110.1

## C#C[C@@H]1OCC[C@@H]1CN1[C@H](OC)SC[C@@H]2CCCC[C@@]21N(C)C

bond,length (Å)
C1#C2,1.206
C2-C3,1.472
C3-O4,1.417
O4-C5,1.434
C5-C6,1.537
C6-C7,1.530
C7-C8,1.520
C8-N9,1.468
N9-C10,1.446
C10-O11,1.395
O11-C12,1.417
C10-S13,1.829
S13-C14,1.815
C14-C15,1.527
C15-C16,1.530
C16-C17,1.523
C17-C18,1.523
C18-C19,1.529
C19-C20,1.543
C20-N21,1.488
N21-C22,1.457
N21-C23,1.451
C7-C3,1.535
C20-N9,1.484
C20-C15,1.556

angle,value (degrees)
C1-C2-C3,179.1
C2-C3-O4,111.6
C2-C3-C7,112.7
O4-C3-C7,103.7
C3-O4-C5,107.5
O4-C5-C6,106.9
C5-C6-C7,103.6
C6-C7-C8,115.4
C6-C7-C3,100.9
C8-C7-C3,114.6
C7-C8-N9,113.2
C8-N9-C10,112.3
C8-N9-C20,119.9
C10-N9-C20,112.2

## C#C[C@@H]1OCC[C@@H]1CN1[C@H](OC)SC[C@@H]2CCCC[C@]21N(C)C

bond,length (Å)
C1#C2,1.205
C2-C3,1.462
C3-O4,1.427
O4-C5,1.433
C5-C6,1.530
C6-C7,1.527
C7-C8,1.532
C8-N9,1.464
N9-C10,1.420
C10-O11,1.419
O11-C12,1.415
C10-S13,1.820
S13-C14,1.804
C14-C15,1.525
C15-C16,1.531
C16-C17,1.523
C17-C18,1.522
C18-C19,1.524
C19-C20,1.548
C20-N21,1.474
N21-C22,1.456
N21-C23,1.454
C7-C3,1.533
C20-N9,1.486
C20-C15,1.553

angle,value (degrees)
C1-C2-C3,177.9
C2-C3-O4,109.7
C2-C3-C7,115.4
O4-C3-C7,105.0
C3-O4-C5,108.7
O4-C5-C6,106.7
C5-C6-C7,102.8
C6-C7-C8,113.8
C6-C7-C3,99.4
C8-C7-C3,111.1
C7-C8-N9,113.5
C8-N9-C10,111.8
C8-N9-C20,120.3
C10-N9-C20,121.3

## OC(O)/C=C/[C@@H]1CO1

bond,length (Å)
O1-C2,1.408
C2-O3,1.404
C2-C4,1.496
C4=C5,1.331
C5-C6,1.479
C6-C7,1.468
C7-O8,1.428
O8-C6,1.425

angle,value (degrees)
O1-C2-O3,111.4
O1-C2-C4,111.3
O3-C2-C4,109.1
C2-C4-C5,124.2
C4-C5-C6,122.8
C5-C6-C7,121.4
C5-C6-O8,116.9
C7-C6-O8,59.1
C6-C7-O8,58.9
C7-O8-C6,61.9

## C=C[C@@H]1CCCCS[C@@H](/C(F)=C/C2CCCCC2)[C@@H]1C

bond,length (Å)
C1=C2,1.332
C2-C3,1.503
C3-C4,1.532
C4-C5,1.526
C5-C6,1.533
C6-C7,1.533
C7-S8,1.823
S8-C9,1.833
C9-C10,1.491
C10-F11,1.355
C10=C12,1.328
C12-C13,1.500
C13-C14,1.536
C14-C15,1.526
C15-C16,1.526
C16-C17,1.526
C17-C18,1.526
C9-C19,1.544
C19-C20,1.526
C19-C3,1.537
C18-C13,1.537

angle,value (degrees)
C1-C2-C3,127.7
C2-C3-C4,115.1
C2-C3-C19,110.4
C4-C3-C19,112.5
C3-C4-C5,113.7
C4-C5-C6,114.6
C5-C6-C7,115.9
C6-C7-S8,117.2
C7-S8-C9,104.1
S8-C9-C10,107.2
S8-C9-C19,115.1
C10-C9-C19,111.4
C9-C10-F11,112.4
C9-C10-C12,127.5